Calculated positions (Å) and forces (eV/Å, ±0.009), a distorted molecule. Atoms in the order of the SMILES, hydrogens last

## C=C(F)/C=C/c1ccccc1

Energy above the relaxed shape: 0.368 eV

atom x y z Fx Fy Fz
C1 0.254 0.745 4.192 -0.121 -0.172 -0.108
C2 0.560 1.047 2.930 0.795 1.136 0.598
F3 1.352 2.111 2.689 0.321 0.471 0.346
C4 0.190 0.425 1.727 -3.799 -4.922 2.329
C5 0.482 0.700 0.502 1.309 1.529 -2.519
C6 0.082 0.037 -0.740 -0.119 -0.152 0.101
C7 0.551 0.551 -1.952 0.026 0.037 0.008
C8 0.202 -0.035 -3.163 -0.016 -0.019 0.030
C9 -0.625 -1.151 -3.182 0.011 0.011 -0.019
C10 -1.099 -1.675 -1.982 0.001 0.003 0.018
C11 -0.751 -1.089 -0.774 0.005 0.005 0.009
H12 0.630 1.338 5.011 0.013 0.012 -0.051
H13 -0.378 -0.104 4.395 0.006 0.009 -0.011
H14 -0.515 -0.510 1.930 1.457 1.930 -0.402
H15 1.127 1.562 0.388 0.101 0.101 -0.352
H16 1.196 1.419 -1.939 -0.004 -0.001 0.003
H17 0.576 0.380 -4.088 0.002 0.002 -0.004
H18 -0.899 -1.610 -4.121 0.001 0.000 0.004
H19 -1.742 -2.544 -1.989 0.002 0.007 0.002
H20 -1.130 -1.512 0.146 0.008 0.013 0.016

Bond to hydrogen, length, relaxed length, force on H away from its neighbour:
C1–H12 1.079 1.079 -0.028
C1–H13 1.078 1.078 -0.013
C4–H14 1.188 1.081 -2.451
C5–H15 1.083 1.083 0.178
C7–H16 1.081 1.081 -0.003
C8–H17 1.081 1.081 0.005
C9–H18 1.080 1.080 -0.004
C10–H19 1.081 1.081 -0.007
C11–H20 1.081 1.081 0.006